# Bonds broken and formed, calculated (gas phase, 298.15 K, bond dissociation enthalpies in kJ/mol, ±1.9 kJ/mol)

C=CF + CCl → C + FC=CCl; broken H-C in C=CF 482.2, C-Cl in CCl 349.7; formed H-C in C 438.0, C-Cl in FC=CCl 400.0; ΔH 831.9 - 838.0 = -6.1 kJ/mol

OCCc1ccsn1 + ClCl → OCCc1cc(Cl)sn1 + Cl; broken C-H in OCCc1ccsn1 490.6, Cl-Cl in ClCl 242.0; formed C-Cl in OCCc1cc(Cl)sn1 405.6, H-Cl in Cl 431.1; ΔH 732.6 - 836.7 = -104.1 kJ/mol